**Computed electron affinities of radicals (gas phase, 298.15 K, from a machine-learned potential, ±0.02 eV)**

radical,anion,electron affinity (eV)
CS(=O)(=O)C1CC(Cl)C[CH]C1=O,CS(=O)(=O)C1CC(Cl)C[CH-]C1=O,2.618
[CH2]S(=O)(=O)C1CC(Cl)CCC1=O,[CH2-]S(=O)(=O)C1CC(Cl)CCC1=O,2.792
CS(=O)(=O)[C]1CC(Cl)CCC1=O,CS(=O)(=O)[C-]1CC(Cl)CCC1=O,3.147